Enthalpies of isomers (calculated, gas phase, 298.15 K):

C11H14F2O2 (±0.2 kcal/mol)

| isomer | relative enthalpy (kcal/mol) |
| --- | --- |
| O[C@@H](Cc1ccccc1)[C@@H](O)CC(F)F | 0.0 |
| O[C@H](CC(F)F)[C@@H](O)Cc1ccccc1 | 0.1 |

C6H13NO (±0.18 kcal/mol)

| isomer | relative enthalpy (kcal/mol) |
| --- | --- |
| CC(C)/C=N/CCO | 0.0 |
| CC(C)/C=N\CCO | 3.1 |

C7H13NO4 (±0.5 kcal/mol)

| isomer | relative enthalpy (kcal/mol) |
| --- | --- |
| CC(=O)O[C@@H](CCN)CC(=O)O | 0.0 |
| CCCOC(=O)OCNC(C)=O | 1.0 |
| COC(=O)[C@@H](NC(C)C)C(=O)O | 8.6 |
| COC(=O)C[C@@H](N)COC(C)=O | 9.6 |
| COC(=O)CN(C)C(=O)CCO | 16.3 |
| COC(CC(N)=O)(OC)C(C)=O | 27.5 |
| COC(=O)COC(=N)CCCO | 29.0 |
| COC(=O)CCCCC[N+](=O)[O-] | 74.6 |

C8H11NO (±0.5 kcal/mol)

| isomer | relative enthalpy (kcal/mol) |
| --- | --- |
| C=CC1=CCC[C@@H]1C(N)=O | 0.0 |
| CC(=O)[C@@H](C#N)CC1CC1 | 20.4 |
| C=C/C=C(/C(N)=O)C1CC1 | 23.6 |
| C#CCCN(C=O)CC=C | 48.0 |
| C#CC[C@@](N)(O)CC#CC | 65.0 |
| C#C[C@@H](C=C)N/C=C\OC | 82.7 |

C7H13BO3 (±0.5 kcal/mol)

| isomer | relative enthalpy (kcal/mol) |
| --- | --- |
| OCCC1=CCC[C@@H]1B(O)O | 0.0 |
| C=C[C@@H](CC)O/C=C\B(O)O | 16.7 |
| COC/C=C(\B(O)O)C1CC1 | 33.0 |

C8H10N6O2 (±0.7 kcal/mol)

| isomer | relative enthalpy (kcal/mol) |
| --- | --- |
| NCn1nc2cc(C(=O)O)cc(NN)c2n1 | 0.0 |
| Cc1nc(O)c(N)cc1OCn1ncnn1 | 7.5 |
| CC(=O)N[C@@]1(NC(=O)c2nccnn2)CN1 | 12.1 |
| OCC[C@@H](Oc1nccnn1)c1ncn[nH]1 | 15.6 |
| C(=N\OCCCc1ncno1)/c1nc[nH]n1 | 50.8 |
| COc1c(OCCC#N)c(NN)nn1C#N | 63.8 |